Reaction thermochemistry, computed (isolated molecules, 298.15 K, ±0.5 kcal/mol)

{"reaction": "CC(C)N=O + ClCl → CC(CCl)N=O + Cl", "type": "chlorination of a saturated carbon", "delta_h_kcal_per_mol": -26.6}
{"reaction": "CC(C)N=O + C → CC + CCN=O", "type": "exchange of groups with methane", "delta_h_kcal_per_mol": 5.2}